Bonds broken and formed (calculated, gas phase, 298.15 K, bond dissociation enthalpies in kJ/mol, from a machine-learned potential, ±2 kJ/mol)

CC(=O)CC(=O)C=CCC=O + O → CC(=O)CC(=O)C=CC(O)C=O + [H][H]
Broken: C-H in CC(=O)CC(=O)C=CCC=O 338, O-H in O 496
Formed: C-O in CC(=O)CC(=O)C=CC(O)C=O 323, H-H in [H][H] 435
ΔH = 834 - 758 = 76 kJ/mol

CC(=O)CC(=O)C=CCCN + S → CC(=O)S + CC(=O)C=CCCN
Broken: C-C in CC(=O)CC(=O)C=CCCN 328, S-H in S 380
Formed: C-S in CC(=O)S 310, C-H in CC(=O)C=CCCN 405
ΔH = 708 - 715 = -7 kJ/mol

CC(=O)CC(=O)C=CCCO + Br → OCBr + CC=CC(=O)CC(C)=O
Broken: C-C in CC(=O)CC(=O)C=CCCO 299, Br-H in Br 365
Formed: C-Br in OCBr 287, C-H in CC=CC(=O)CC(C)=O 357
ΔH = 664 - 644 = 20 kJ/mol

CC(=O)CC(=O)C=CCCc1ccccc1 + F → O=C(C=CCCc1ccccc1)CF + CC=O
Broken: C-C in CC(=O)CC(=O)C=CCCc1ccccc1 336, F-H in F 570
Formed: C-F in O=C(C=CCCc1ccccc1)CF 439, C-H in CC=O 373
ΔH = 906 - 812 = 94 kJ/mol